Heats of reaction (computed, gas phase, 298.15 K, ±1.7 kJ/mol)

reaction	type	ΔH (kJ/mol)	Gibbs energy of reaction (kJ/mol)
[N-]=[N+]=CS + water, O -> OCS + nitrogen, N#N	exchange of diazo nitrogen for water	-242	-239